# Bonds broken and formed, calculated (gas phase, 298.15 K, bond dissociation enthalpies in kcal/mol, from a machine-learned potential, ±0.6 kcal/mol)

C=CCc1cccc(C=C)c1 + CCl (chloromethane) → C (methane) + C=CCc1cccc(C=CCl)c1
Broken: H-C in C=CCc1cccc(C=C)c1 110.9, C-Cl in CCl (chloromethane) 83.6
Formed: H-C in C (methane) 104.7, C-Cl in C=CCc1cccc(C=CCl)c1 94.6
ΔH = 194.5 - 199.3 = -4.8 kcal/mol

C#Cc1conn1 + ClCl (chlorine) → C#CCl (chloroacetylene) + Clc1conn1
Broken: C-C in C#Cc1conn1 146.8, Cl-Cl in ClCl (chlorine) 57.8
Formed: C-Cl in C#CCl (chloroacetylene) 109.6, C-Cl in Clc1conn1 100.5
ΔH = 204.6 - 210.1 = -5.5 kcal/mol

CC(C)C1CC(c2ccccc2)CCC1=O + OO (hydrogen peroxide) → CO (methanol) + CC(O)C1CC(c2ccccc2)CCC1=O
Broken: C-C in CC(C)C1CC(c2ccccc2)CCC1=O 87.4, O-O in OO (hydrogen peroxide) 50.1
Formed: C-O in CO (methanol) 91.8, C-O in CC(O)C1CC(c2ccccc2)CCC1=O 97.5
ΔH = 137.5 - 189.3 = -51.8 kcal/mol